A relaxed molecule: calculated positions (Å); atoms in the order of the SMILES, hydrogens last

atom x y z
C1 -3.273 3.000 3.447
C2 -2.209 2.225 2.818
C3 -1.328 1.582 2.306
C4 -0.269 0.818 1.664
S5 -0.455 0.940 -0.140
C6 0.942 -0.018 -0.608
O7 1.705 -0.498 0.206
C8 1.086 -0.190 -2.102
C9 0.788 -1.615 -2.587
C10 1.846 -2.658 -2.246
O11 1.830 -3.084 -0.902
H12 -3.998 3.327 2.704
H13 -3.795 2.403 4.192
H14 -2.867 3.883 3.938
H15 -0.309 -0.234 1.935
H16 0.716 1.198 1.924
H17 2.114 0.079 -2.355
H18 0.421 0.513 -2.601
H19 -0.178 -1.949 -2.203
H20 0.704 -1.571 -3.675
H21 1.659 -3.550 -2.842
H22 2.835 -2.278 -2.526
H23 2.035 -2.323 -0.348

Bonds of each atom but hydrogen, with their lengths:
C1: C2 1.459, H12 1.088, H13 1.088, H14 1.089
C2: C1 1.459, C3 1.205
C3: C2 1.205, C4 1.455
C4: C3 1.455, S5 1.818, H15 1.087, H16 1.087
S5: C4 1.818, C6 1.757
C6: S5 1.757, O7 1.215, C8 1.511
O7: C6 1.215
C8: C6 1.511, C9 1.534, H17 1.092, H18 1.089
C9: C8 1.534, C10 1.524, H19 1.092, H20 1.092
C10: C9 1.524, O11 1.410, H21 1.089, H22 1.096
O11: C10 1.410, H23 0.963

Double bond: C6=O7
Triple bond: C2#C3

SMILES: CC#CCSC(=O)CCCO